Reaction energies, calculated (isolated molecules, 298.15 K, machine-learned potential, ±0.7 kcal/mol):

| reaction | reaction enthalpy (kcal/mol) |
| --- | --- |
| c1ccc2c(c1)OCS2 + hydrogen peroxide (OO) → O=S1COc2ccccc21 + water (O) | -48.8 |
| c1ccc2c(c1)OCS2 + chlorine (ClCl) → ClC1Oc2ccccc2S1 + hydrogen chloride (Cl) | -31.4 |
| CC(=O)NC(O)C=CC(=O)CF + 1,3-butadiene (C=CC=C) → CC(=O)NC(O)C1CC=CCC1C(=O)CF | -39.9 |
| CC(=O)NC(O)C=CC(=O)CF + water (O) → CC(=O)NC(O)C(O)CC(=O)CF | -14.9 |
| CC(=O)NC(O)C=CC(=O)CF + methane (C) → CC=CC(O)NC(C)=O + O=CCF | 9.7 |
| CC(=O)NC(O)C=CC(=O)CF + chlorine (ClCl) → CC(=O)NC(O)C=CC(=O)C(F)Cl + hydrogen chloride (Cl) | -28.6 |
| CC(=O)NC(O)C=CC(=O)CF + methanol (CO) → COC(O)(C=CC(O)NC(C)=O)CF | -8.9 |
| CC(=O)NC(O)C=CC(=O)CF + methylamine (CN) → CN=C(C=CC(O)NC(C)=O)CF + water (O) | -2.6 |
| CC(=O)NC(O)C=CC(=O)CF + hydrogen ([H][H]) → CC(=O)NC(O)C=CC(O)CF | -15.1 |
| CC(=O)NC(O)C=CC(=O)CF + hydrogen ([H][H]) → CC(=O)NC(O)CCC(=O)CF | -31.8 |
| O=C(OCF)OCCCO → O=CCCOC(=O)OCF + hydrogen ([H][H]) | 19.8 |
| O=C(OCF)OCCCO → C=CCOC(=O)OCF + water (O) | 12.4 |
| O=C(OCF)OCCCO + methane (C) → CCCOC(=O)OCF + methanol (CO) | 7.8 |
| O=C(OCF)OCCCO + chlorine (ClCl) → O=C(OCCCO)OC(F)Cl + hydrogen chloride (Cl) | -25.7 |
| O=C(OCF)OCCCO + water (O) → O=C(O)OCCCO + OCF | 0.7 |
| O=C(OCF)OCCCO + chlorine (ClCl) → O=C(OCF)OCCC(O)Cl + hydrogen chloride (Cl) | -32.2 |
| O=C(OCF)OCCCO + water (O) → O=C(O)OCF + OCCCO | 5.9 |
| O=C(OCF)OCCCO + methane (C) → 1-propanol (CCCO) + COC(=O)OCF | 8.1 |
| FC(F)(F)C1C=CC(C2CCC2)C=C1 + bromine (BrBr) → FC(F)(F)C1C=CC(C2CCC2)C(Br)C1Br | -24.1 |
| FC(F)(F)C1C=CC(C2CCC2)C=C1 + methane (C) → CC1C=CC(C2CCC2)C=C1 + fluoroform (FC(F)F) | 8.9 |
| FC(F)(F)C1C=CC(C2CCC2)C=C1 + water (O) → OC1CC(C2CCC2)C=CC1C(F)(F)F | -7.9 |
| FC(F)(F)C1C=CC(C2CCC2)C=C1 + hydrogen chloride (Cl) → FC(F)(F)C1C=CC(C2CCC2)C(Cl)C1 | -14.6 |
| FC(F)(F)C1C=CC(C2CCC2)C=C1 + hydrogen bromide (Br) → FC(F)(F)C1C=CC(C2CCC2)C(Br)C1 | -16.6 |
| FC(F)(F)C1C=CC(C2CCC2)C=C1 + chlorine (ClCl) → FC(F)(F)C1(Cl)C=CC(C2CCC2)C=C1 + hydrogen chloride (Cl) | -27.2 |
| FC(F)(F)C1C=CC(C2CCC2)C=C1 + hydrogen ([H][H]) → CCC(C)C1C=CC(C(F)(F)F)C=C1 | -34.2 |
| FC(F)(F)C1C=CC(C2CCC2)C=C1 + hydrogen bromide (Br) → FC(F)(F)C1C=CC(C2CCC2)CC1Br | -14.7 |
| C#CC1CC1S(N)(=O)=O + chlorine (ClCl) → C#CC1C(Cl)C1S(N)(=O)=O + hydrogen chloride (Cl) | -24.8 |
| C#CC1CC1S(N)(=O)=O + methane (C) → acetylene (C#C) + CC1CC1S(N)(=O)=O | 5.6 |
| C#CC1CC1S(N)(=O)=O + hydrogen ([H][H]) → C#CCCCS(N)(=O)=O | -35.8 |
| C#CC1CC1S(N)(=O)=O + hydrogen ([H][H]) → C#CC(C)CS(N)(=O)=O | -35.0 |
| C#CC1CC1S(N)(=O)=O + hydrogen ([H][H]) → C=CC1CC1S(N)(=O)=O | -40.8 |
| C#CC1CC1S(N)(=O)=O + chlorine (ClCl) → C#CC1(Cl)CC1S(N)(=O)=O + hydrogen chloride (Cl) | -23.2 |
| OCCCc1cccc([SiH3])c1 + nitric acid (O[N+](=O)[O-]) → O=[N+]([O-])c1c([SiH3])cccc1CCCO + water (O) | -29.6 |
| OCCCc1cccc([SiH3])c1 + nitric acid (O[N+](=O)[O-]) → O=[N+]([O-])c1cc([SiH3])cc(CCCO)c1 + water (O) | -30.9 |
| OCCCc1cccc([SiH3])c1 + chlorine (ClCl) → OC(Cl)CCc1cccc([SiH3])c1 + hydrogen chloride (Cl) | -34.9 |
| OCCCc1cccc([SiH3])c1 → O=CCCc1cccc([SiH3])c1 + hydrogen ([H][H]) | 17.2 |
| OCCCc1cccc([SiH3])c1 + chlorine (ClCl) → OCC(Cl)Cc1cccc([SiH3])c1 + hydrogen chloride (Cl) | -31.8 |
| OCCCc1cccc([SiH3])c1 + methane (C) → ethanol (CCO) + CCc1cccc([SiH3])c1 | 3.5 |
| OCCCc1cccc([SiH3])c1 + chlorine (ClCl) → OCCCc1ccc(Cl)c([SiH3])c1 + hydrogen chloride (Cl) | -30.8 |
| OCCCc1cccc([SiH3])c1 + chlorine (ClCl) → OCCCc1cc([SiH3])ccc1Cl + hydrogen chloride (Cl) | -30.2 |